# Conformers of C=C(C)/C=C(/C(=O)O)C1CC1 (calculated, gas phase, atoms numbered as in the SMILES, hydrogens last, from a machine-learned potential, ±0.4 kJ/mol)

| conformer | shape | relative energy (kJ/mol) |
| --- | --- | --- |
| 1 | C1-C2-C4-C5 41°; C4-C5-C6-O7 171°; C5-C6-O8-H18 179°; C4-C5-C9-C10 115° | 0.00 |
| 2 | C1-C2-C4-C5 39°; C4-C5-C6-O7 -11°; C5-C6-O8-H18 -178°; C4-C5-C9-C10 114° | 0.12 |
| 3 | C1-C2-C4-C5 170°; C4-C5-C6-O7 16°; C5-C6-O8-H18 178°; C4-C5-C9-C10 -126° | 1.56 |
| 4 | C1-C2-C4-C5 140°; C4-C5-C6-O7 -175°; C5-C6-O8-H18 -179°; C4-C5-C9-C10 -40° | 2.59 |